# Electron affinities of radicals, computed (isolated molecules, 298.15 K, ±0.5 kcal/mol)

radical	anion	electron affinity (kcal/mol)
[CH2]C(=O)CCCCCC(C)C	[CH2-]C(=O)CCCCCC(C)C	43.6
CC(=O)[CH]CCCCC(C)C	CC(=O)[CH-]CCCCC(C)C	40.3
CN(CC[O])C(=O)Cc1ccccc1	CN(CC[O-])C(=O)Cc1ccccc1	59.3
CN(CCO)C(=O)[CH]c1ccccc1	CN(CCO)C(=O)[CH-]c1ccccc1	49.1
CP(C)[CH]S(C)(=O)=O	CP(C)[CH-]S(C)(=O)=O	54.9
[CH2]S(=O)(=O)CP(C)C	[CH2-]S(=O)(=O)CP(C)C	54.2
[NH]c1cccc2ccc(S)cc12	[NH-]c1cccc2ccc(S)cc12	44.3
Nc1cccc2ccc([S])cc12	Nc1cccc2ccc([S-])cc12	56.3
[C]#CCC(CC=O)OC(F)(F)F	[C-]#CCC(CC=O)OC(F)(F)F	79.8
C#CCC([CH]C=O)OC(F)(F)F	C#CCC([CH-]C=O)OC(F)(F)F	58.7
C=Cc1ccc(C[O])[nH]1	C=Cc1ccc(C[O-])[nH]1	57.2
C=CC1=CC=C(CO)[N]1	C=Cc1ccc(CO)[n-]1	56.0
[NH]S(=O)(=O)C1([N+](=O)[O-])CC(O)NCC1(F)C(=O)Cc1nn[nH]n1	[NH-]S(=O)(=O)C1([N+](=O)[O-])CC(O)NCC1(F)C(=O)Cc1nn[nH]n1	104.5
NS(=O)(=O)C1([N+](=O)[O-])CC([O])NCC1(F)C(=O)Cc1nn[nH]n1	NS(=O)(=O)C1([N+](=O)[O-])CC([O-])NCC1(F)C(=O)Cc1nn[nH]n1	65.1
NS(=O)(=O)C1([N+](=O)[O-])CC(O)[N]CC1(F)C(=O)Cc1nn[nH]n1	NS(=O)(=O)C1([N+](=O)[O-])CC(O)[N-]CC1(F)C(=O)Cc1nn[nH]n1	59.5
NS(=O)(=O)C1([N+](=O)[O-])CC(O)NCC1(F)C(=O)[CH]c1nn[nH]n1	NS(=O)(=O)C1([N+](=O)[O-])CC(O)NCC1(F)C(=O)[CH-]c1nn[nH]n1	82.5
NS(=O)(=O)C1([N+](=O)[O-])CC(O)NCC1(F)C(=O)CC1=N[N]N=N1	NS(=O)(=O)C1([N+](=O)[O-])CC(O)NCC1(F)C(=O)Cc1nn[n-]n1	114.1